## Electron affinities of radicals, calculated (isolated molecules, 298.15 K, from a machine-learned potential, ±0.5 kcal/mol)

| radical | anion | electron affinity (kcal/mol) |
| --- | --- | --- |
| C1=C[N]C=CC1 | C1=C[N-]C=CC1 | 27.8 |
| N#C[C]1C=CCC=C1 | N#C[C-]1C=CCC=C1 | 36.2 |
| O=C(O)[C]1C=CCC=C1 | O=C(O)[C-]1C=CCC=C1 | 37.3 |
| N#C[CH]C1C=CCC=C1 | N#C[CH-]C1C=CCC=C1 | 37.4 |
| C1=CC(C2CO2)C=C[N]1 | C1=CC(C2CO2)C=C[N-]1 | 37.5 |
| [O]C1C=CCC=C1 | [O-]C1C=CCC=C1 | 46.7 |
| [O]C1C=CC(CF)C=C1 | [O-]C1C=CC(CF)C=C1 | 51.9 |
| [O]CC1C=CC(F)C=C1 | [O-]CC1C=CC(F)C=C1 | 53.8 |
| [O]C(=O)C1C=CCC=C1 | O=C([O-])C1C=CCC=C1 | 82.3 |